# Calculated reaction enthalpies from bond strengths (isolated molecules, 298.15 K, bond dissociation enthalpies in kJ/mol, from a machine-learned potential, ±2 kJ/mol)

OCCc1ncccn1 + CCl → CC(O)Cc1ncccn1 + Cl
Broken: C-H in OCCc1ncccn1 393.9, C-Cl in CCl 349.7
Formed: C-C in CC(O)Cc1ncccn1 361.7, H-Cl in Cl 431.1
ΔH = 743.6 - 792.8 = -49.2 kJ/mol

OCc1ncccn1 + OO → O + OCc1nccc(O)n1
Broken: H-C in OCc1ncccn1 447.0, O-O in OO 209.5
Formed: H-O in O 496.4, C-O in OCc1nccc(O)n1 488.1
ΔH = 656.5 - 984.5 = -328.0 kJ/mol

Oc1ncccn1 + BrBr → Br + Oc1nccc(Br)n1
Broken: H-C in Oc1ncccn1 447.7, Br-Br in BrBr 192.5
Formed: H-Br in Br 364.7, C-Br in Oc1nccc(Br)n1 321.5
ΔH = 640.2 - 686.2 = -46.0 kJ/mol

c1cnc(C2CO2)nc1 + Br → BrC1CO1 + c1cncnc1
Broken: C-C in c1cnc(C2CO2)nc1 447.6, Br-H in Br 364.7
Formed: C-Br in BrC1CO1 310.6, C-H in c1cncnc1 455.4
ΔH = 812.3 - 766.0 = 46.3 kJ/mol